Computed deprotonation enthalpies (gas phase, 298.15 K, machine-learned potential, ±0.02 eV)

CC#CC(O)CC(=O)CS(C)=O

ion formed: atom, deprotonation enthalpy (eV)
CC#CC(O)[CH-]C(=O)CS(C)=O: C, 14.903
CC#CC(O)CC(=O)[CH-]S(C)=O: C, 15.034
CC#CC([O-])CC(=O)CS(C)=O: O, 15.327
[CH2-]S(=O)CC(=O)CC(O)C#CC: C, 15.661

C#CN1CC(C(=O)O)CC1=O

C#CN1CC(C(=O)[O-])CC1=O: O, 14.343
C#CN1CC(C(=O)O)[CH-]C1=O: C, 15.260
C#CN1C[C-](C(=O)O)CC1=O: C, 15.266
[C-]#CN1CC(C(=O)O)CC1=O: C, 15.906